## Calculated reaction thermochemistry (gas phase, 298.15 K, ±3 kJ/mol)

reaction	heat of reaction (kJ/mol)
cyclohexene (C1=CCCCC1) + hydrogen bromide (Br) → bromocyclohexane (BrC1CCCCC1)	-78
cyclohexene (C1=CCCCC1) + water (O) → cyclohexanol (OC1CCCCC1)	-45
cyclohexene (C1=CCCCC1) + hydrogen ([H][H]) → cyclohexane (C1CCCCC1)	-118
cyclohexene (C1=CCCCC1) + chlorine (ClCl) → ClC1CC=CCC1 + hydrogen chloride (Cl)	-135
cyclohexene (C1=CCCCC1) + hydrogen chloride (Cl) → chlorocyclohexane (ClC1CCCCC1)	-70
cyclohexene (C1=CCCCC1) + chlorine (ClCl) → ClC1C=CCCC1 + hydrogen chloride (Cl)	-132
cyclohexene (C1=CCCCC1) + bromine (BrBr) → BrC1CCCCC1Br	-131
C=CC1C=CCCC1 + 1,3-butadiene (C=CC=C) → C1=CC(C2CC=CCC2)CCC1	-162
C=CC1C=CCCC1 + bromine (BrBr) → C=CC1CCCC(Br)C1Br	-123
C=CC1C=CCCC1 + hydrogen bromide (Br) → BrCCC1C=CCCC1	-73
C=CC1C=CCCC1 + chlorine (ClCl) → C=CC1C=CC(Cl)CC1 + hydrogen chloride (Cl)	-131
C=CC1C=CCCC1 + water (O) → OCCC1C=CCCC1	-34
C=CC1C=CCCC1 + hydrogen ([H][H]) → CCC1C=CCCC1	-126
C=CC1C=CCCC1 + bromine (BrBr) → BrCC(Br)C1C=CCCC1	-126
C=CC1C=CCCC1 + chlorine (ClCl) → C=CC1C=CCC(Cl)C1 + hydrogen chloride (Cl)	-134
CC#CC1C=CCCC1 + chlorine (ClCl) → CC#CC1C=CC(Cl)CC1 + hydrogen chloride (Cl)	-130
CC#CC1C=CCCC1 + hydrogen ([H][H]) → CC=CC1C=CCCC1	-164
CC#CC1C=CCCC1 + methane (C) → C#CC1C=CCCC1 + ethane (CC)	28
CC#CC1C=CCCC1 + hydrogen ([H][H]) → propynylcyclohexane (CC#CC1CCCCC1)	-122
CC#CC1C=CCCC1 + hydrogen chloride (Cl) → CC#CC1CCCCC1Cl	-67
CC#CC1C=CCCC1 + bromine (BrBr) → CC#CC1CCCC(Br)C1Br	-130
CC#CC1C=CCCC1 + water (O) → CC#CC1CCCC(O)C1	-48
CC#CC1C=CCCC1 + chlorine (ClCl) → CC#CC1C=CCC(Cl)C1 + hydrogen chloride (Cl)	-133
CC#CC1CC=CCC1 + chlorine (ClCl) → CC#CC1CCC=CC1Cl + hydrogen chloride (Cl)	-128
CC#CC1CC=CCC1 + hydrogen chloride (Cl) → CC#CC1CCC(Cl)CC1	-69
CC#CC1CC=CCC1 + hydrogen bromide (Br) → CC#CC1CCC(Br)CC1	-77
CC#CC1CC=CCC1 + methane (C) → propyne (C#CC) + CC1CC=CCC1	23
CC#CC1CC=CCC1 + bromine (BrBr) → CC#CC1CCC(Br)C(Br)C1	-130
CC#CC1CC=CCC1 + chlorine (ClCl) → ClCC#CC1CC=CCC1 + hydrogen chloride (Cl)	-103
CC#CC1CC=CCC1 + hydrogen ([H][H]) → CC=CC1CC=CCC1	-161
CC#CC1CC=CCC1 + hydrogen chloride (Cl) → CC#CC1CCCC(Cl)C1	-69
CC(=O)C1C=CCCC1 + hydrogen cyanide (C#N) → CC(O)(C#N)C1C=CCCC1	-49
CC(=O)C1C=CCCC1 + bromine (BrBr) → CC(=O)C1CCCC(Br)C1Br	-129
CC(=O)C1C=CCCC1 + hydrogen bromide (Br) → CC(=O)C1CCCCC1Br	-78
CC(=O)C1C=CCCC1 + hydrogen chloride (Cl) → CC(=O)C1CCCC(Cl)C1	-69
CC(=O)C1C=CCCC1 + chlorine (ClCl) → CC(=O)C1(Cl)C=CCCC1 + hydrogen chloride (Cl)	-128
CC(=O)C1C=CCCC1 + hydrogen chloride (Cl) → CC(=O)C1CCCCC1Cl	-70
CC(=O)C1C=CCCC1 + hydrogen ([H][H]) → acetylcyclohexane (CC(=O)C1CCCCC1)	-118
CC(=O)C1C=CCCC1 + water (O) → CC(=O)C1CCCCC1O	-54
CC(=O)C1CC=CCC1 + methane (C) → ethane (CC) + O=CC1CC=CCC1	39
CC(=O)C1CC=CCC1 + chlorine (ClCl) → O=C(CCl)C1CC=CCC1 + hydrogen chloride (Cl)	-105
CC(=O)C1CC=CCC1 + hydroxylamine (NO) → CC(=NO)C1CC=CCC1 + water (O)	-46
CC(=O)C1CC=CCC1 + hydrogen chloride (Cl) → CC(=O)C1CCC(Cl)CC1	-69
CC(=O)C1CC=CCC1 + bromine (BrBr) → CC(=O)C1CCC(Br)C(Br)C1	-124
CC(=O)C1CC=CCC1 + methylamine (CN) → CN=C(C)C1CC=CCC1 + water (O)	-2
CC(=O)C1CC=CCC1 + hydrogen bromide (Br) → CC(=O)C1CCC(Br)CC1	-76
CC(=O)C1CC=CCC1 + methanol (CO) → COC(C)(O)C1CC=CCC1	-36
CC(C)C1CC=CCC1 + chlorine (ClCl) → CC(C)C1CC=CCC1Cl + hydrogen chloride (Cl)	-134
CC(C)C1CC=CCC1 + water (O) → CC(C)C1CCC(O)CC1	-43
CC(C)C1CC=CCC1 + bromine (BrBr) → CC(C)C1CCC(Br)C(Br)C1	-131
CC(C)C1CC=CCC1 + hydrogen chloride (Cl) → CC(C)C1CCCC(Cl)C1	-69
CC(C)C1CC=CCC1 + hydrogen bromide (Br) → CC(C)C1CCC(Br)CC1	-77
CC(C)C1CC=CCC1 + chlorine (ClCl) → CC(C)C1(Cl)CC=CCC1 + hydrogen chloride (Cl)	-140
CC(C)C1CC=CCC1 + methane (C) → ethane (CC) + CCC1CC=CCC1	13
CC(C)C1CC=CCC1 + hydrogen chloride (Cl) → CC(C)C1CCC(Cl)CC1	-69
CCC1CCC=CC1C + chlorine (ClCl) → CCC1C(C)C=CCC1Cl + hydrogen chloride (Cl)	-133
CCC1CCC=CC1C + hydrogen chloride (Cl) → CCC1CCC(Cl)CC1C	-70
CCC1CCC=CC1C + hydrogen bromide (Br) → CCC1CCC(Br)CC1C	-77
CCC1CCC=CC1C + hydrogen ([H][H]) → CCC1CCCCC1C	-118
CCC1CCC=CC1C + water (O) → CCC1CCCC(O)C1C	-43
CCC1CCC=CC1C + water (O) → CCC1CCC(O)CC1C	-44
CCC1CCC=CC1C + bromine (BrBr) → CCC1CCC(Br)C(Br)C1C	-118
CCC1CCC=CC1C + chlorine (ClCl) → CCC1CCC=CC1CCl + hydrogen chloride (Cl)	-122